Calculated tautomeric equilibria (isolated molecules, 298.15 K, ±0.5 kcal/mol)

| tautomer A | tautomer B | ΔH (A to B) (kcal/mol) | ΔG (A to B) (kcal/mol) | B at equilibrium (%) |
| --- | --- | --- | --- | --- |
| C=Cc1ccncc1C(C)=O | C=Cc1ccncc1C(=C)O | 11.2 | 11.2 | <1 |